Bonds broken and formed, computed (gas phase, 298.15 K, bond dissociation enthalpies in kJ/mol, ±2 kJ/mol)

Cc1cocc1CO + hydrogen fluoride, F → fluoromethane, CF + OCc1ccoc1: ΔH 71.5 kJ/mol
  broken: C-C in Cc1cocc1CO 466.4, F-H in hydrogen fluoride, F 570.3
  formed: C-F in fluoromethane, CF 461.5, C-H in OCc1ccoc1 503.7

Cc1cocc1N(C)C + methane, C → Cc1cocc1C + dimethylamine, CNC: ΔH -0.4 kJ/mol
  broken: C-N in Cc1cocc1N(C)C 416.4, C-H in methane, C 438.0
  formed: C-C in Cc1cocc1C 462.2, N-H in dimethylamine, CNC 392.6

Clc1ccoc1 + chlorine, ClCl → hydrogen chloride, Cl + Clc1coc(Cl)c1: ΔH -109.0 kJ/mol
  broken: H-C in Clc1ccoc1 501.9, Cl-Cl in chlorine, ClCl 242.0
  formed: H-Cl in hydrogen chloride, Cl 431.1, C-Cl in Clc1coc(Cl)c1 421.8